**Geometry (computed, isolated molecules, Å, at the energy minimum)**

21
C9H8BNO2
H -2.18 -3.42 -0.52
B 1.62 1.38 1.34
C -0.78 -2.37 0.76
H 0.58 -1.14 1.85
N -0.33 1.88 -1.92
C -1.69 -1.49 -1.29
C 0.65 1.05 0.16
C -0.10 -0.16 0.04
O 1.41 0.87 2.59
H -1.64 0.65 -2.90
H 2.08 1.17 3.20
O 2.70 2.22 1.19
H -0.73 -3.18 1.48
H 2.84 2.49 0.29
C -0.94 -0.31 -1.09
C -1.61 -2.51 -0.37
C -0.04 -1.23 0.97
H 1.00 2.94 -0.77
C -1.00 0.76 -2.03
H -2.32 -1.58 -2.16
C 0.48 1.99 -0.83
SMILES: OB(O)c1cncc2ccccc12

17
C5H7F3O2
H 2.80 -1.73 1.31
H -1.15 1.89 0.58
H 1.90 -0.24 0.95
C -0.88 0.90 0.25
C -0.78 1.87 -1.84
H -0.28 -1.59 -0.43
F -2.00 2.41 -1.75
F -0.55 1.57 -3.10
H -1.16 -2.23 0.97
C -0.76 -0.14 1.07
C -0.39 -1.53 0.66
O -0.66 0.75 -1.11
H -0.94 0.04 2.12
H 2.05 -1.51 -0.29
C 1.94 -1.32 0.78
F 0.08 2.82 -1.46
O 0.80 -1.97 1.29
SMILES: COC/C=C\OC(F)(F)F

47
C16H24FN2O2PS
H 2.26 -1.09 -3.62
C -1.62 -1.72 -0.34
H 0.73 1.96 1.97
C 1.04 -0.06 2.68
C -1.01 -0.36 4.04
C 2.28 -0.00 -3.51
H 0.87 0.29 0.21
C 1.54 1.36 2.38
H -1.93 -1.92 0.68
O 0.12 -1.79 -5.29
H 2.36 1.37 1.66
H -1.43 1.07 2.45
N -0.04 -0.09 0.45
P 1.35 0.49 -2.02
H -1.16 -1.43 4.21
H 0.25 2.26 -3.32
F -2.41 -2.89 -3.64
H -2.76 -0.10 -5.11
H 0.96 1.48 5.69
C 0.78 2.19 -2.38
H 2.05 2.99 3.76
H 1.66 2.83 -2.40
H 3.31 0.30 -3.33
S -0.68 -0.77 -4.70
H -0.17 -1.63 1.86
H 1.92 0.46 -4.43
C -2.21 -2.43 -1.37
H 2.85 1.45 4.09
H -2.31 -0.45 2.27
C -1.37 -0.01 2.59
C -1.83 -2.16 -2.66
H 0.14 2.52 -1.56
N -2.14 -0.85 -5.40
C -0.15 -0.54 1.83
O -0.33 0.61 -4.77
C -0.62 -0.78 -0.59
H -2.57 -1.76 -5.39
C -0.90 -1.18 -2.97
H 1.87 -0.76 2.60
H -0.11 2.05 4.42
C 1.92 1.91 3.75
C -0.21 -0.51 -1.93
H 1.01 -0.71 4.78
H -2.95 -3.19 -1.18
C 0.49 -0.01 4.14
C 0.76 1.43 4.62
H -1.61 0.18 4.77
SMILES: CP(C)c1c(N[C@@H]2CC[C@@H]3CCC[C@@H]32)ccc(F)c1S(N)(=O)=O

47
C16H24FN2O2PS
H 2.71 -3.00 1.88
H 2.48 -2.58 0.20
C 0.92 -3.90 0.99
C 0.03 2.63 1.90
H 1.97 1.79 -3.38
H -0.46 -2.70 -0.12
H -0.15 -2.48 2.87
C 1.87 0.75 -3.08
H 1.65 -0.99 2.39
C -1.76 -3.71 1.24
H -0.10 5.99 -0.91
H -3.31 -2.20 0.85
C -0.40 -3.15 0.88
C -0.21 3.36 0.75
P 0.32 0.42 -2.18
H 0.69 0.77 2.67
H -1.67 -4.37 2.11
H 1.14 5.71 -2.04
N 1.20 -0.53 0.42
C 0.51 1.34 1.78
H -1.86 1.36 -2.67
H -1.29 0.26 -3.92
C -0.22 -2.02 1.88
H 1.00 -0.96 -0.48
C 0.01 2.84 -0.51
C -0.99 1.08 -3.27
H -0.68 1.94 -3.86
C 0.69 0.75 0.52
H 1.14 -4.55 0.15
N 0.54 5.33 -1.32
C 1.17 -1.47 1.54
H 2.71 0.47 -2.45
C -1.55 -1.28 1.78
H -0.15 3.08 2.86
H 0.90 -4.52 1.89
H -1.55 -0.65 0.89
F -0.68 4.62 0.89
C -2.57 -2.44 1.62
H -1.77 -0.64 2.63
H 1.89 0.11 -3.96
H -2.23 -4.28 0.44
O 0.64 3.55 -2.96
O -1.59 4.18 -2.05
H -3.13 -2.59 2.54
S -0.19 3.97 -1.87
C 1.95 -2.76 1.14
C 0.39 1.49 -0.67
SMILES: CP(C)c1c(N[C@@H]2CC[C@H]3CCC[C@@H]32)ccc(F)c1S(N)(=O)=O

47
C16H24FN2O2PS
H -0.63 -2.46 4.81
H 0.51 -0.05 2.59
C 0.35 -2.21 2.25
C -2.18 0.46 1.67
P 2.25 1.63 -1.48
C -1.63 0.13 -1.66
H -2.42 -0.16 -0.99
C 0.65 0.88 -2.03
O 1.28 0.77 -5.90
N 2.16 2.63 -4.59
H 1.46 3.23 -5.01
C -2.63 -0.41 2.84
H 4.11 0.59 -0.36
H -2.30 -2.67 4.29
C -0.36 0.45 -1.15
C 1.83 2.55 0.07
S 1.74 1.06 -4.59
C -1.31 -2.33 3.97
F -1.19 0.56 -5.19
C -1.89 0.19 -3.01
H -3.17 -1.28 2.46
H 0.87 3.04 -0.05
C -1.01 -0.35 1.11
H -0.42 -4.11 3.02
H 3.51 -0.41 -1.69
C -0.25 -0.80 2.36
H -2.97 0.65 0.95
C -1.31 -0.87 3.50
H -2.87 -0.04 -3.41
H 1.81 1.95 0.98
H 2.47 2.93 -3.67
N -0.13 0.37 0.21
H 0.84 0.26 0.44
H -1.06 -0.20 4.31
H -1.55 -3.22 2.00
C -0.88 0.53 -3.89
H -3.29 0.10 3.54
H -1.81 1.42 2.02
H -1.41 -1.24 0.61
C -0.77 -3.11 2.77
C 3.21 0.20 -0.84
H 0.67 -2.44 1.23
H 1.22 -2.30 2.90
C 0.39 0.85 -3.43
H 2.67 -0.42 -0.12
H 2.60 3.32 0.17
O 2.84 0.35 -4.02
SMILES: CP(C)c1c(N[C@@H]2CC[C@H]3CCC[C@H]32)ccc(F)c1S(N)(=O)=O

49
C16H27NO3S2
H 1.41 -1.91 2.88
O 1.86 -0.01 1.43
H -4.38 0.20 1.70
H -0.49 1.55 4.33
H 3.48 -0.05 -2.95
H -3.63 -1.19 0.92
H 0.18 3.35 2.98
S -0.36 2.41 0.85
C 1.19 -0.94 -1.75
H 0.55 -1.79 -2.01
H 1.38 1.82 -2.70
H 1.12 0.84 -0.60
H -0.19 -2.19 2.32
C -3.43 -0.25 1.42
O 1.49 -0.24 -2.98
H -2.10 1.67 2.64
C 2.50 -1.50 -1.20
H -0.40 -2.48 -0.22
C -0.20 1.22 3.33
H 0.53 0.42 3.44
C -0.28 -0.41 0.38
C -1.49 -0.03 -2.79
N 0.72 -1.81 2.16
S -2.46 -0.60 2.94
C 0.86 -0.71 1.37
H -1.08 -0.96 -3.18
O 4.21 -0.20 -2.34
H -2.36 -0.27 -2.19
H 0.43 1.15 -4.05
C 3.61 -0.47 -1.08
H 2.31 -1.96 -0.23
H 3.24 0.45 -0.62
C -2.62 0.73 0.52
H 4.40 -0.85 -0.44
H -1.84 0.55 -3.64
C -1.08 -1.69 0.09
H 1.48 2.28 2.41
C -1.16 0.77 1.02
C 0.41 2.39 2.52
H -1.79 -1.54 -0.71
C -1.42 0.82 2.54
H -3.02 1.74 0.64
H -1.62 -2.05 0.96
H -0.81 1.73 -1.72
C -0.41 0.77 -2.05
H 2.84 -2.28 -1.87
C 0.40 0.08 -0.93
C 0.75 0.99 -3.02
H -2.72 0.46 -0.52
SMILES: C[C@@H]1CO[C@@H](CCO)[C@@H]1[C@@](C)(C(N)=O)[C@@]12CCS[C@H]1CCS2